**Conformers of O=C1OC[C@@H](C(F)F)[C@H]1CF, computed (gas phase, atoms numbered as in the SMILES, hydrogens last, from a machine-learned potential, ±0.4 kJ/mol)**

| conformer | shape | ΔE (kJ/mol) |
| --- | --- | --- |
| 1 | C4-C5-C6-F7 -180°; C5-C9-C10-F11 53° | 0.0 |
| 2 | C4-C5-C6-F7 -62°; C5-C9-C10-F11 -60° | 0.7 |
| 3 | C4-C5-C6-F7 -174°; C5-C9-C10-F11 62° | 4.8 |
| 4 | C4-C5-C6-F7 52°; C5-C9-C10-F11 -70° | 6.6 |
| 5 | C4-C5-C6-F7 -177°; C5-C9-C10-F11 -68° | 7.3 |